Calculated geometry and vibrations of C(#C[C@H]1CCC[C@@H]2NCC[C@H]12)c1ccccc1, C16H19N (isolated molecules, Å, at the energy minimum)

Frequencies (harmonic, cm-1): 5, 34, 40, 51, 99, 126, 160, 183, 234, 282, 318, 349, 374, 408, 424, 454, 472, 524, 542, 552, 601, 631, 659, 702, 706, 747, 769, 788, 816, 824, 858, 877, 891, 908, 919, 933, 953, 977, 989, 1006, 1015, 1023, 1038, 1053, 1063, 1075, 1076, 1096, 1098, 1128, 1144, 1173, 1192, 1196, 1213, 1233, 1251, 1270, 1283, 1286, 1306, 1308, 1321, 1330, 1346, 1352, 1359, 1371, 1375, 1386, 1399, 1402, 1470, 1477, 1484, 1496, 1500, 1506, 1529, 1530, 1620, 1649, 2291, 2996, 3009, 3019, 3031, 3036, 3049, 3055, 3066, 3080, 3085, 3085, 3088, 3111, 3182, 3190, 3198, 3205, 3211, 3533
Zero-point energy: 8.563 eV
Entropy at 298.15 K (vibrations below 60 cm^-1 counted as 60): 511.5 J/(mol K)
Rotational constants (GHz): 1.181, 0.195, 0.174

36
C16H19N
C -0.980 -1.499 0.126
H -1.379 -1.668 -3.829
N -3.320 -1.840 -0.195
C 0.309 0.582 -0.165
C 2.438 2.137 2.230
C -0.449 -0.613 -2.192
H 5.001 3.800 -0.133
H 5.246 4.034 2.319
H 1.718 1.667 2.883
H -3.569 -0.141 1.039
H -3.740 -1.677 1.871
C 3.230 2.605 -0.001
C 4.422 3.468 1.908
C 1.217 1.232 0.299
H -1.447 -1.931 2.186
H -3.543 -1.157 -0.906
H 3.597 2.969 3.826
C 2.296 1.997 0.845
H -1.678 0.347 -0.728
C 3.495 2.868 2.755
H -1.319 -0.207 1.859
C -1.595 -1.419 -2.789
C -1.661 -1.157 1.450
C -1.828 -2.699 -1.992
C -0.754 -0.245 -0.736
H -1.963 -3.395 0.024
H -0.269 0.295 -2.767
H -2.500 -0.804 -2.804
C -3.170 -1.153 1.105
H -2.691 -3.247 -2.374
C -2.017 -2.439 -0.507
H 3.121 2.497 -1.071
H -0.019 -1.997 0.271
H -0.956 -3.347 -2.115
H 0.473 -1.200 -2.219
C 4.285 3.335 0.530